Bonds broken and formed, calculated (isolated molecules, 298.15 K, bond dissociation enthalpies in kcal/mol, ±0.5 kcal/mol)

C=CC(Cl)CO + N → C=CC(Cl)C(N)O + [H][H]: ΔH 9.7 kcal/mol
  broken: C-H in C=CC(Cl)CO 94.8, N-H in N 107.2
  formed: C-N in C=CC(Cl)C(N)O 88.2, H-H in [H][H] 104.1

C=NCC1CO1 + Cl → C=NCC1OC1Cl + [H][H]: ΔH 13.7 kcal/mol
  broken: C-H in C=NCC1CO1 103.5, Cl-H in Cl 103.0
  formed: C-Cl in C=NCC1OC1Cl 88.7, H-H in [H][H] 104.1

Oc1cnc(O)nn1 + ClCl → Cl + Oc1nnc(O)c(Cl)n1: ΔH -28.8 kcal/mol
  broken: H-C in Oc1cnc(O)nn1 106.4, Cl-Cl in ClCl 57.8
  formed: H-Cl in Cl 103.0, C-Cl in Oc1nnc(O)c(Cl)n1 90.0

Cc1nccc(C=O)n1 + OO → O + Cc1nccc(C(=O)O)n1: ΔH -87.9 kcal/mol
  broken: H-C in Cc1nccc(C=O)n1 93.8, O-O in OO 50.1
  formed: H-O in O 118.6, C-O in Cc1nccc(C(=O)O)n1 113.2

N=CC=CCO + CCl → COCC=CC=N + Cl: ΔH 2.2 kcal/mol
  broken: O-H in N=CC=CCO 105.8, C-Cl in CCl 83.6
  formed: O-C in COCC=CC=N 84.2, H-Cl in Cl 103.0